# Vibrations (computed, isolated molecules, harmonic)

## NCC(=O)[C@H](NO)[C@@H](Oc1nsnc1Cl)SCC[C@H](O)S, C9H15ClN4O4S3

Frequencies (harmonic, cm-1): 14, 16, 23, 27, 42, 48, 67, 74, 91, 110, 119, 135, 147, 171, 183, 192, 200, 213, 226, 253, 280, 287, 308, 322, 333, 336, 345, 389, 396, 410, 427, 444, 510, 524, 530, 585, 592, 633, 664, 696, 722, 735, 791, 808, 828, 841, 856, 866, 881, 906, 921, 922, 984, 993, 1036, 1048, 1057, 1074, 1088, 1114, 1138, 1152, 1163, 1185, 1194, 1222, 1245, 1287, 1323, 1324, 1336, 1343, 1362, 1367, 1372, 1384, 1394, 1412, 1418, 1457, 1458, 1464, 1482, 1529, 1558, 1675, 1772, 2672, 3008, 3021, 3050, 3052, 3058, 3074, 3099, 3136, 3139, 3506, 3510, 3591, 3824, 3830
Zero-point energy: 7.155 eV
Entropy at 298.15 K (vibrations below 60 cm^-1 counted as 60): 692.8 J/(mol K)
Rotational constants (GHz): 0.322, 0.147, 0.116

## NCC(=O)[C@H](NO)[C@@H](Oc1nsnc1Cl)SCC[C@@H](O)S, C9H15ClN4O4S3

Frequencies (harmonic, cm-1): 10, 21, 28, 36, 54, 74, 82, 86, 93, 109, 118, 139, 155, 173, 194, 203, 231, 244, 254, 267, 278, 294, 298, 320, 341, 350, 404, 409, 412, 438, 443, 472, 478, 523, 528, 562, 605, 634, 683, 688, 707, 735, 774, 787, 818, 831, 842, 868, 901, 908, 920, 945, 969, 998, 1002, 1033, 1074, 1076, 1097, 1114, 1137, 1150, 1159, 1185, 1212, 1229, 1272, 1289, 1294, 1313, 1323, 1336, 1344, 1351, 1377, 1392, 1403, 1416, 1424, 1461, 1465, 1474, 1485, 1519, 1559, 1669, 1777, 2694, 2986, 3024, 3033, 3040, 3075, 3097, 3106, 3136, 3175, 3501, 3504, 3584, 3804, 3822
Zero-point energy: 7.174 eV
Entropy at 298.15 K (vibrations below 60 cm^-1 counted as 60): 680.1 J/(mol K)
Rotational constants (GHz): 0.242, 0.179, 0.152

## NCC(=O)CC/C(=N/O)[C@]1(C=O)Cc2nnsc2N[C@H]1O, C11H15N5O4S

Frequencies (harmonic, cm-1): 17, 29, 41, 56, 72, 86, 106, 124, 140, 166, 177, 205, 214, 238, 252, 272, 282, 289, 311, 316, 336, 350, 373, 388, 420, 451, 475, 482, 514, 545, 556, 560, 598, 626, 641, 645, 662, 675, 685, 767, 779, 806, 822, 874, 907, 929, 932, 953, 984, 999, 1020, 1025, 1073, 1090, 1102, 1117, 1128, 1152, 1164, 1170, 1223, 1237, 1260, 1268, 1274, 1292, 1324, 1344, 1362, 1364, 1374, 1394, 1397, 1403, 1417, 1420, 1458, 1464, 1470, 1478, 1492, 1507, 1566, 1679, 1697, 1757, 1776, 2993, 3031, 3039, 3043, 3047, 3057, 3072, 3100, 3103, 3111, 3506, 3581, 3600, 3661, 3840
Zero-point energy: 7.541 eV
Entropy at 298.15 K (vibrations below 60 cm^-1 counted as 60): 617.2 J/(mol K)
Rotational constants (GHz): 0.509, 0.167, 0.150

## NCC(=O)CC/C(=N\O)[C@]1(C=O)Cc2nnsc2N[C@@H]1O, C11H15N5O4S

Frequencies (harmonic, cm-1): 33, 45, 63, 102, 106, 112, 125, 134, 166, 182, 201, 224, 228, 252, 272, 284, 291, 318, 329, 336, 344, 366, 398, 406, 419, 438, 469, 516, 527, 540, 549, 584, 590, 605, 640, 662, 692, 697, 736, 746, 775, 823, 863, 878, 898, 924, 955, 971, 984, 1005, 1021, 1035, 1077, 1093, 1112, 1120, 1138, 1145, 1177, 1191, 1219, 1230, 1247, 1279, 1286, 1288, 1297, 1314, 1340, 1359, 1371, 1383, 1403, 1417, 1427, 1435, 1438, 1486, 1488, 1494, 1499, 1548, 1572, 1631, 1682, 1765, 1768, 2971, 2975, 2976, 3024, 3062, 3069, 3075, 3095, 3124, 3131, 3417, 3500, 3600, 3769, 3838
Zero-point energy: 7.575 eV
Entropy at 298.15 K (vibrations below 60 cm^-1 counted as 60): 593.1 J/(mol K)
Rotational constants (GHz): 0.380, 0.287, 0.227

## NCC(=O)N[C@H]1CC[C@H](CS[C@H]2CCCCCNC2)N1, C14H28N4OS

Frequencies (harmonic, cm-1): 7, 17, 23, 42, 49, 74, 82, 116, 124, 145, 156, 187, 201, 212, 236, 242, 255, 267, 281, 323, 355, 383, 398, 406, 441, 449, 459, 491, 522, 534, 570, 585, 590, 640, 669, 695, 732, 750, 766, 777, 795, 830, 844, 860, 873, 886, 903, 909, 926, 953, 972, 982, 991, 993, 1005, 1036, 1055, 1081, 1086, 1096, 1116, 1125, 1132, 1147, 1163, 1169, 1172, 1176, 1184, 1198, 1220, 1223, 1234, 1242, 1254, 1273, 1277, 1294, 1315, 1317, 1325, 1331, 1345, 1350, 1366, 1367, 1374, 1382, 1384, 1397, 1399, 1406, 1411, 1414, 1429, 1453, 1466, 1481, 1483, 1486, 1486, 1492, 1496, 1498, 1504, 1506, 1524, 1548, 1666, 1732, 2940, 3010, 3017, 3020, 3028, 3029, 3030, 3036, 3042, 3044, 3044, 3058, 3062, 3064, 3071, 3074, 3078, 3080, 3087, 3088, 3100, 3105, 3133, 3521, 3556, 3575, 3602, 3609
Zero-point energy: 11.727 eV
Entropy at 298.15 K (vibrations below 60 cm^-1 counted as 60): 633.5 J/(mol K)
Rotational constants (GHz): 0.464, 0.136, 0.118

## NCC(=O)N[C@H]1CC[C@H](CS[C@@H]2CCCCCNC2)N1, C14H28N4OS

Frequencies (harmonic, cm-1): 10, 22, 34, 44, 49, 70, 78, 88, 130, 136, 152, 166, 184, 205, 214, 238, 276, 284, 297, 306, 316, 355, 371, 391, 396, 434, 449, 451, 470, 512, 537, 611, 648, 664, 689, 713, 763, 788, 796, 805, 840, 842, 860, 860, 866, 889, 913, 925, 929, 947, 953, 976, 984, 994, 1006, 1012, 1032, 1052, 1072, 1093, 1105, 1130, 1130, 1134, 1154, 1158, 1171, 1183, 1191, 1203, 1218, 1221, 1226, 1230, 1241, 1260, 1271, 1289, 1302, 1310, 1330, 1333, 1336, 1348, 1364, 1379, 1381, 1384, 1387, 1389, 1398, 1401, 1408, 1414, 1421, 1460, 1476, 1478, 1479, 1486, 1492, 1493, 1498, 1504, 1505, 1511, 1515, 1521, 1681, 1732, 2946, 3010, 3019, 3024, 3029, 3032, 3038, 3040, 3044, 3046, 3054, 3057, 3059, 3063, 3070, 3071, 3076, 3082, 3090, 3092, 3112, 3116, 3141, 3499, 3547, 3564, 3574, 3629
Zero-point energy: 11.713 eV
Entropy at 298.15 K (vibrations below 60 cm^-1 counted as 60): 641.9 J/(mol K)
Rotational constants (GHz): 0.811, 0.093, 0.090